Computed enthalpies of isomers (isolated molecules, 298.15 K, machine-learned potential, ±0.3 kcal/mol)

C12H16N2

isomer	relative enthalpy (kcal/mol)
c1ncc2c(n1)CC[C@H]1CCCC[C@@H]21	0.6
c1ncc2c(n1)CC[C@H]1CCCC[C@H]21	0.0

C12H12N8O

isomer	relative enthalpy (kcal/mol)
N[C@H](N/C=N\c1ccnc2ccccc12)n1nnc(O)n1	3.4
N[C@H](N/C=N/c1ccnc2ccccc12)n1nnc(O)n1	0.0

C14H14O3

isomer	relative enthalpy (kcal/mol)
C=C/C=C(/C(=O)Cc1ccccc1)C(=O)OC	0.0
C=C/C=C(\C(=O)Cc1ccccc1)C(=O)OC	0.0